## Calculated bond lengths and angles (isolated molecules, atoms numbered as in the SMILES, hydrogens last)

### COC(=C=O)C[N+](=O)[O-]

bond,length (Å)
C1-O2,1.431
O2-C3,1.379
C3=C4,1.327
C4=O5,1.160
C3-C6,1.474
C6-N7,1.523
N7=O8,1.220
N7-O9,1.217

angle,value (degrees)
C1-O2-C3,113.5
O2-C3-C4,117.8
O2-C3-C6,121.0
C4-C3-C6,121.2
C3-C4-O5,177.7
C3-C6-N7,113.1
C6-N7-O8,116.6
C6-N7-O9,117.5
O8-N7-O9,125.8

### COC(=C=O)Cc1cccs1

bond,length (Å)
C1-O2,1.429
O2-C3,1.382
C3=C4,1.322
C4=O5,1.167
C3-C6,1.500
C6-C7,1.500
C7:C8,1.366
C8:C9,1.423
C9:C10,1.365
C10:S11,1.714
S11:C7,1.721

angle,value (degrees)
C1-O2-C3,113.7
O2-C3-C4,118.5
O2-C3-C6,119.2
C4-C3-C6,122.2
C3-C4-O5,179.4
C3-C6-C7,113.0
C6-C7-C8,127.6
C6-C7-S11,121.5
C8-C7-S11,110.8
C7-C8-C9,113.0
C8-C9-C10,112.3
C9-C10-S11,111.6
C10-S11-C7,92.2

### COC(=O)C(=C=O)CC(F)(F)F

bond,length (Å)
C1-O2,1.433
O2-C3,1.344
C3=O4,1.205
C3-C5,1.464
C5=C6,1.328
C6=O7,1.152
C5-C8,1.500
C8-C9,1.509
C9-F10,1.333
C9-F11,1.336
C9-F12,1.342

angle,value (degrees)
C1-O2-C3,114.5
O2-C3-O4,124.3
O2-C3-C5,111.7
O4-C3-C5,123.9
C3-C5-C6,118.0
C3-C5-C8,120.0
C6-C5-C8,122.0
C5-C6-O7,179.0
C5-C8-C9,112.6
C8-C9-F10,112.4
C8-C9-F11,110.8
C8-C9-F12,111.1
F10-C9-F11,107.7
F10-C9-F12,107.3

### COC(=O)C(=C=O)CC1CC1

bond,length (Å)
C1-O2,1.431
O2-C3,1.349
C3=O4,1.207
C3-C5,1.459
C5=C6,1.326
C6=O7,1.155
C5-C8,1.510
C8-C9,1.503
C9-C10,1.505
C10-C11,1.505
C11-C9,1.498

angle,value (degrees)
C1-O2-C3,114.4
O2-C3-O4,123.8
O2-C3-C5,112.3
O4-C3-C5,123.9
C3-C5-C6,118.1
C3-C5-C8,120.4
C6-C5-C8,121.5
C5-C6-O7,179.3
C5-C8-C9,112.6
C8-C9-C10,118.9
C8-C9-C11,119.3
C10-C9-C11,60.1
C9-C10-C11,59.7
C10-C11-C9,60.1